**Calculated bond strengths (isolated molecules, 298.15 K, some bonds left out, from a machine-learned potential, ±2 kJ/mol)**

**CC(C)(C)CO[SiH2]CCO**

{"bond": "C-C", "radicals_formed": "[CH2][SiH2]OCC(C)(C)C + [CH2]O", "bond_dissociation_enthalpy_kj_per_mol": 359.6}
{"bond": "C-C", "radicals_formed": "C[C](C)C + [CH2]O[SiH2]CCO", "bond_dissociation_enthalpy_kj_per_mol": 363.0}
{"bond": "C-C", "radicals_formed": "[CH3] + C[C](C)CO[SiH2]CCO", "bond_dissociation_enthalpy_kj_per_mol": 372.5}
{"bond": "C-Si", "radicals_formed": "CC(C)(C)CO[SiH2] + [CH2]CO", "bond_dissociation_enthalpy_kj_per_mol": 381.9}
{"bond": "C-H", "radicals_formed": "CC(C)(C)CO[SiH2]C[CH]O + [H]", "bond_dissociation_enthalpy_kj_per_mol": 389.8}
{"bond": "Si-H", "radicals_formed": "CC(C)(C)CO[SiH]CCO + [H]", "bond_dissociation_enthalpy_kj_per_mol": 390.1}
{"bond": "C-O", "radicals_formed": "[CH2]C[SiH2]OCC(C)(C)C + [OH]", "bond_dissociation_enthalpy_kj_per_mol": 392.6}
{"bond": "C-H", "radicals_formed": "CC(C)(C)[CH]O[SiH2]CCO + [H]", "bond_dissociation_enthalpy_kj_per_mol": 405.8}
{"bond": "C-H", "radicals_formed": "CC(C)(C)CO[SiH2][CH]CO + [H]", "bond_dissociation_enthalpy_kj_per_mol": 409.4}
{"bond": "C-O", "radicals_formed": "[CH2]C(C)(C)C + [O][SiH2]CCO", "bond_dissociation_enthalpy_kj_per_mol": 410.8}
{"bond": "C-H", "radicals_formed": "[CH2]C(C)(C)CO[SiH2]CCO + [H]", "bond_dissociation_enthalpy_kj_per_mol": 428.9}
{"bond": "O-H", "radicals_formed": "CC(C)(C)CO[SiH2]CC[O] + [H]", "bond_dissociation_enthalpy_kj_per_mol": 445.9}
{"bond": "O-Si", "radicals_formed": "CC(C)(C)C[O] + OCC[SiH2]", "bond_dissociation_enthalpy_kj_per_mol": 489.4}

**C#Cc1cccc(F)c1**

{"bond": "C-H", "radicals_formed": "C#Cc1c[c]cc(F)c1 + [H]", "bond_dissociation_enthalpy_kj_per_mol": 473.9}
{"bond": "C-H", "radicals_formed": "C#Cc1[c]ccc(F)c1 + [H]", "bond_dissociation_enthalpy_kj_per_mol": 480.9}
{"bond": "C-H", "radicals_formed": "C#Cc1cc[c]c(F)c1 + [H]", "bond_dissociation_enthalpy_kj_per_mol": 483.3}
{"bond": "C-H", "radicals_formed": "C#Cc1[c]c(F)ccc1 + [H]", "bond_dissociation_enthalpy_kj_per_mol": 487.8}
{"bond": "C-F", "radicals_formed": "C#Cc1c[c]ccc1 + [F]", "bond_dissociation_enthalpy_kj_per_mol": 528.4}
{"bond": "C-H", "radicals_formed": "[C]#Cc1cccc(F)c1 + [H]", "bond_dissociation_enthalpy_kj_per_mol": 550.2}
{"bond": "C-C", "radicals_formed": "[C]#C + Fc1c[c]ccc1", "bond_dissociation_enthalpy_kj_per_mol": 583.3}

**CS(=O)(=O)c1ccc(N)[nH]1**

{"bond": "C-S", "radicals_formed": "[CH3] + Nc1ccc([S](=O)=O)[nH]1", "bond_dissociation_enthalpy_kj_per_mol": 299.1}
{"bond": "N-H", "radicals_formed": "CS(=O)(=O)C1=CC=C(N)[N]1 + [H]", "bond_dissociation_enthalpy_kj_per_mol": 339.7}
{"bond": "N-H", "radicals_formed": "CS(=O)(=O)c1ccc([NH])[nH]1 + [H]", "bond_dissociation_enthalpy_kj_per_mol": 341.8}
{"bond": "C-S", "radicals_formed": "C[S](=O)=O + Nc1cc[c][nH]1", "bond_dissociation_enthalpy_kj_per_mol": 383.0}
{"bond": "C-H", "radicals_formed": "[CH2]S(=O)(=O)c1ccc(N)[nH]1 + [H]", "bond_dissociation_enthalpy_kj_per_mol": 430.2}
{"bond": "C-N", "radicals_formed": "CS(=O)(=O)c1cc[c][nH]1 + [NH2]", "bond_dissociation_enthalpy_kj_per_mol": 458.2}
{"bond": "C-H", "radicals_formed": "CS(=O)(=O)c1c[c]c(N)[nH]1 + [H]", "bond_dissociation_enthalpy_kj_per_mol": 502.2}
{"bond": "C-H", "radicals_formed": "CS(=O)(=O)c1[c]cc(N)[nH]1 + [H]", "bond_dissociation_enthalpy_kj_per_mol": 503.4}

**CC(=O)Nc1ccc(N=[N+]=[N-])cc1**

{"bond": "C-N", "radicals_formed": "C[C]=O + [N-]=[N+]=Nc1ccc([NH])cc1", "bond_dissociation_enthalpy_kj_per_mol": 340.0}
{"bond": "C-C", "radicals_formed": "[CH3] + [N-]=[N+]=Nc1ccc(N[C]=O)cc1", "bond_dissociation_enthalpy_kj_per_mol": 368.7}
{"bond": "C-N", "radicals_formed": "CC(=O)Nc1cc[c]cc1 + [N]=[N+]=[N-]", "bond_dissociation_enthalpy_kj_per_mol": 371.8}
{"bond": "N-H", "radicals_formed": "CC(=O)[N]c1ccc(N=[N+]=[N-])cc1 + [H]", "bond_dissociation_enthalpy_kj_per_mol": 394.7}
{"bond": "C-H", "radicals_formed": "[CH2]C(=O)Nc1ccc(N=[N+]=[N-])cc1 + [H]", "bond_dissociation_enthalpy_kj_per_mol": 409.5}
{"bond": "C-N", "radicals_formed": "CC([NH])=O + [N-]=[N+]=Nc1cc[c]cc1", "bond_dissociation_enthalpy_kj_per_mol": 460.6}
{"bond": "C-H", "radicals_formed": "CC(=O)Nc1[c]cc(N=[N+]=[N-])cc1 + [H]", "bond_dissociation_enthalpy_kj_per_mol": 473.8}
{"bond": "C-H", "radicals_formed": "CC(=O)Nc1c[c]c(N=[N+]=[N-])cc1 + [H]", "bond_dissociation_enthalpy_kj_per_mol": 481.4}

**COC1CCCC(N[N+](=O)[O-])C1**

{"bond": "N-N", "radicals_formed": "COC1CCCC([NH])C1 + O=[N+][O-]", "bond_dissociation_enthalpy_kj_per_mol": 214.1}
{"bond": "C-O", "radicals_formed": "[CH3] + [O]C1CCCC(N[N+](=O)[O-])C1", "bond_dissociation_enthalpy_kj_per_mol": 354.0}
{"bond": "C-O", "radicals_formed": "C[O] + O=[N+]([O-])NC1C[CH]CCC1", "bond_dissociation_enthalpy_kj_per_mol": 360.8}
{"bond": "C-N", "radicals_formed": "COC1C[CH]CCC1 + [NH][N+](=O)[O-]", "bond_dissociation_enthalpy_kj_per_mol": 384.0}
{"bond": "C-H", "radicals_formed": "CO[C]1CCCC(N[N+](=O)[O-])C1 + [H]", "bond_dissociation_enthalpy_kj_per_mol": 397.4}
{"bond": "C-H", "radicals_formed": "COC1CCC[C](N[N+](=O)[O-])C1 + [H]", "bond_dissociation_enthalpy_kj_per_mol": 399.4}
{"bond": "C-H", "radicals_formed": "[CH2]OC1CCCC(N[N+](=O)[O-])C1 + [H]", "bond_dissociation_enthalpy_kj_per_mol": 399.7}
{"bond": "C-H", "radicals_formed": "COC1[CH]C(N[N+](=O)[O-])CCC1 + [H]", "bond_dissociation_enthalpy_kj_per_mol": 414.3}
{"bond": "C-H", "radicals_formed": "COC1C[CH]CC(N[N+](=O)[O-])C1 + [H]", "bond_dissociation_enthalpy_kj_per_mol": 414.6}
{"bond": "C-H", "radicals_formed": "COC1CC[CH]C(N[N+](=O)[O-])C1 + [H]", "bond_dissociation_enthalpy_kj_per_mol": 418.7}
{"bond": "N-H", "radicals_formed": "COC1CCCC([N][N+](=O)[O-])C1 + [H]", "bond_dissociation_enthalpy_kj_per_mol": 419.5}
{"bond": "C-H", "radicals_formed": "COC1[CH]CCC(N[N+](=O)[O-])C1 + [H]", "bond_dissociation_enthalpy_kj_per_mol": 419.7}

**COc1ccncc1S**

{"bond": "C-O", "radicals_formed": "[CH3] + [O]c1ccncc1S", "bond_dissociation_enthalpy_kj_per_mol": 267.3}
{"bond": "S-H", "radicals_formed": "COc1ccncc1[S] + [H]", "bond_dissociation_enthalpy_kj_per_mol": 340.2}
{"bond": "C-S", "radicals_formed": "COc1[c]cncc1 + [SH]", "bond_dissociation_enthalpy_kj_per_mol": 369.0}
{"bond": "C-H", "radicals_formed": "[CH2]Oc1ccncc1S + [H]", "bond_dissociation_enthalpy_kj_per_mol": 413.3}
{"bond": "C-O", "radicals_formed": "C[O] + Sc1[c]ccnc1", "bond_dissociation_enthalpy_kj_per_mol": 434.6}
{"bond": "C-H", "radicals_formed": "COc1c[c]ncc1S + [H]", "bond_dissociation_enthalpy_kj_per_mol": 450.9}
{"bond": "C-H", "radicals_formed": "COc1ccn[c]c1S + [H]", "bond_dissociation_enthalpy_kj_per_mol": 451.2}
{"bond": "C-H", "radicals_formed": "COc1[c]cncc1S + [H]", "bond_dissociation_enthalpy_kj_per_mol": 471.9}

**OCC(Br)c1ccc(F)cc1**

{"bond": "C-Br", "radicals_formed": "OC[CH]c1ccc(F)cc1 + [Br]", "bond_dissociation_enthalpy_kj_per_mol": 258.3}
{"bond": "C-C", "radicals_formed": "[CH2]O + Fc1ccc([CH]Br)cc1", "bond_dissociation_enthalpy_kj_per_mol": 321.1}
{"bond": "C-H", "radicals_formed": "OC[C](Br)c1ccc(F)cc1 + [H]", "bond_dissociation_enthalpy_kj_per_mol": 377.2}
{"bond": "C-O", "radicals_formed": "[OH] + [CH2]C(Br)c1ccc(F)cc1", "bond_dissociation_enthalpy_kj_per_mol": 391.6}
{"bond": "C-C", "radicals_formed": "OC[CH]Br + Fc1cc[c]cc1", "bond_dissociation_enthalpy_kj_per_mol": 435.1}
{"bond": "O-H", "radicals_formed": "[O]CC(Br)c1ccc(F)cc1 + [H]", "bond_dissociation_enthalpy_kj_per_mol": 449.2}
{"bond": "C-H", "radicals_formed": "OCC(Br)c1[c]cc(F)cc1 + [H]", "bond_dissociation_enthalpy_kj_per_mol": 473.2}
{"bond": "C-H", "radicals_formed": "OCC(Br)c1c[c]c(F)cc1 + [H]", "bond_dissociation_enthalpy_kj_per_mol": 482.9}
{"bond": "C-F", "radicals_formed": "OCC(Br)c1cc[c]cc1 + [F]", "bond_dissociation_enthalpy_kj_per_mol": 529.6}

**ON=CC1CCSCC1**

{"bond": "N-O", "radicals_formed": "[OH] + [N]=CC1CCSCC1", "bond_dissociation_enthalpy_kj_per_mol": 257.7}
{"bond": "C-H", "radicals_formed": "ON=C[C]1CCSCC1 + [H]", "bond_dissociation_enthalpy_kj_per_mol": 346.7}
{"bond": "O-H", "radicals_formed": "[O]N=CC1CCSCC1 + [H]", "bond_dissociation_enthalpy_kj_per_mol": 353.5}
{"bond": "C-H", "radicals_formed": "ON=CC1C[CH]SCC1 + [H]", "bond_dissociation_enthalpy_kj_per_mol": 390.8}
{"bond": "C-C", "radicals_formed": "[CH]=NO + [CH]1CCSCC1", "bond_dissociation_enthalpy_kj_per_mol": 402.2}
{"bond": "C-H", "radicals_formed": "ON=CC1[CH]CSCC1 + [H]", "bond_dissociation_enthalpy_kj_per_mol": 413.6}
{"bond": "C-H", "radicals_formed": "ON=[C]C1CCSCC1 + [H]", "bond_dissociation_enthalpy_kj_per_mol": 435.9}